Conformers, calculated (isolated molecules, atoms numbered as in the SMILES, hydrogens last, ±0.1 kcal/mol)

CC(C)c1ccnc(C(N)=O)n1:

{"conformer": "1", "shape": "C1-C2-C4-C5 -119°; N7-C8-C9-N10 -1°; C8-C9-N10-H22 1°", "energy_above_the_lowest_kcal_per_mol": 0.00}
{"conformer": "2", "shape": "C1-C2-C4-C5 -118°; N7-C8-C9-N10 180°; C8-C9-N10-H22 180°", "energy_above_the_lowest_kcal_per_mol": 0.79}
{"conformer": "3", "shape": "C1-C2-C4-C5 -62°; N7-C8-C9-N10 -1°; C8-C9-N10-H22 179°", "energy_above_the_lowest_kcal_per_mol": 1.10}
{"conformer": "4", "shape": "C1-C2-C4-C5 -63°; N7-C8-C9-N10 179°; C8-C9-N10-H22 3°", "energy_above_the_lowest_kcal_per_mol": 1.46}

CO[C@]1(C)CCCS1:

{"conformer": "1", "shape": "C1-O2-C3-C4 -60°", "energy_above_the_lowest_kcal_per_mol": 0.00}
{"conformer": "2", "shape": "C1-O2-C3-C4 -58°", "energy_above_the_lowest_kcal_per_mol": 1.58}
{"conformer": "3", "shape": "C1-O2-C3-C4 177°", "energy_above_the_lowest_kcal_per_mol": 1.67}
{"conformer": "4", "shape": "C1-O2-C3-C4 179°", "energy_above_the_lowest_kcal_per_mol": 1.78}
{"conformer": "5", "shape": "C1-O2-C3-C4 50°", "energy_above_the_lowest_kcal_per_mol": 3.74}

CC(C)c1c(F)ccnc1C(F)F:

{"conformer": "1", "shape": "C1-C2-C4-C5 63°; N9-C10-C11-F12 -120°", "energy_above_the_lowest_kcal_per_mol": 0.00}
{"conformer": "2", "shape": "C1-C2-C4-C5 -139°; N9-C10-C11-F12 -134°", "energy_above_the_lowest_kcal_per_mol": 3.55}
{"conformer": "3", "shape": "C1-C2-C4-C5 -87°; N9-C10-C11-F12 122°", "energy_above_the_lowest_kcal_per_mol": 5.69}

N[C@H](Cc1ccccc1)C(=O)OC[N+](=O)[O-]:

{"conformer": "1", "shape": "H17-N1-C2-C3 68°; N1-C2-C3-C4 -177°; C2-C3-C4-C5 -80°; N1-C2-C10-O11 46°; C2-C10-O12-C13 -178°", "energy_above_the_lowest_kcal_per_mol": 0.00}
{"conformer": "2", "shape": "H17-N1-C2-C3 65°; N1-C2-C3-C4 -65°; C2-C3-C4-C5 -90°; N1-C2-C10-O11 -171°; C2-C10-O12-C13 180°", "energy_above_the_lowest_kcal_per_mol": 0.37}
{"conformer": "3", "shape": "H17-N1-C2-C3 74°; N1-C2-C3-C4 72°; C2-C3-C4-C5 -85°; N1-C2-C10-O11 24°; C2-C10-O12-C13 -173°", "energy_above_the_lowest_kcal_per_mol": 1.04}
{"conformer": "4", "shape": "H17-N1-C2-C3 -58°; N1-C2-C3-C4 60°; C2-C3-C4-C5 -101°; N1-C2-C10-O11 -146°; C2-C10-O12-C13 172°", "energy_above_the_lowest_kcal_per_mol": 1.33}
{"conformer": "5", "shape": "H17-N1-C2-C3 -180°; N1-C2-C3-C4 165°; C2-C3-C4-C5 106°; N1-C2-C10-O11 -147°; C2-C10-O12-C13 175°", "energy_above_the_lowest_kcal_per_mol": 2.05}